**Bonds broken and formed (computed, gas phase, 298.15 K, bond dissociation enthalpies in kJ/mol, machine-learned potential, ±1.8 kJ/mol)**

NC(=O)CCl + O → O=C(O)CCl + N; broken C-N in NC(=O)CCl 420.4, O-H in O 496.4; formed C-O in O=C(O)CCl 449.1, N-H in N 448.6; ΔH 916.8 - 897.7 = 19.1 kJ/mol